**Computed conformers (isolated molecules, atoms numbered as in the SMILES, hydrogens last, from a machine-learned potential, ±0.4 kJ/mol)**

**CC(C)(C)CC(=O)O/N=C\C(N)=O**

conformer: shape | ΔE (kJ/mol)
- 1: C1-C2-C5-C6 -61°; C2-C5-C6-O7 0°; C5-C6-O8-N9 0°; C6-O8-N9-C10 -179°; N9-C10-C11-N12 -1° | 0.0
- 2: C1-C2-C5-C6 177°; C2-C5-C6-O7 80°; C5-C6-O8-N9 -4°; C6-O8-N9-C10 178°; N9-C10-C11-N12 0° | 1.3
- 3: C1-C2-C5-C6 61°; C2-C5-C6-O7 82°; C5-C6-O8-N9 179°; C6-O8-N9-C10 -176°; N9-C10-C11-N12 8° | 3.4
- 4: C1-C2-C5-C6 -63°; C2-C5-C6-O7 -84°; C5-C6-O8-N9 164°; C6-O8-N9-C10 96°; N9-C10-C11-N12 -76°; hydrogen bond N12-H···O7 2.12 Å | 9.4

**CC(C)(C)CC(=O)O/N=C/Cc1ccccc1**

- 1: C1-C2-C5-C6 173°; C2-C5-C6-O7 76°; C5-C6-O8-N9 172°; C6-O8-N9-C10 168°; N9-C10-C11-C12 -116° | 0.0
- 2: C1-C2-C5-C6 175°; C2-C5-C6-O7 78°; C5-C6-O8-N9 177°; C6-O8-N9-C10 -176°; N9-C10-C11-C12 118° | 0.0
- 3: C1-C2-C5-C6 -175°; C2-C5-C6-O7 -77°; C5-C6-O8-N9 178°; C6-O8-N9-C10 156°; N9-C10-C11-C12 110° | 0.1
- 4: C1-C2-C5-C6 54°; C2-C5-C6-O7 77°; C5-C6-O8-N9 169°; C6-O8-N9-C10 144°; N9-C10-C11-C12 109° | 0.3
- 5: C1-C2-C5-C6 -64°; C2-C5-C6-O7 8°; C5-C6-O8-N9 -180°; C6-O8-N9-C10 -180°; N9-C10-C11-C12 118° | 1.7

**CC(C)(C)CC(=O)O/N=C\Cc1ccccc1**

- 1: C1-C2-C5-C6 71°; C2-C5-C6-O7 -75°; C5-C6-O8-N9 -170°; C6-O8-N9-C10 -180°; N9-C10-C11-C12 -66° | 0.0
- 2: C1-C2-C5-C6 176°; C2-C5-C6-O7 80°; C5-C6-O8-N9 -179°; C6-O8-N9-C10 -162°; N9-C10-C11-C12 -103° | 2.1
- 3: C1-C2-C5-C6 55°; C2-C5-C6-O7 79°; C5-C6-O8-N9 -177°; C6-O8-N9-C10 -159°; N9-C10-C11-C12 122° | 2.3
- 4: C1-C2-C5-C6 175°; C2-C5-C6-O7 76°; C5-C6-O8-N9 173°; C6-O8-N9-C10 171°; N9-C10-C11-C12 -125° | 3.3

**CC(C)(C)CC(=O)O/N=C/[N+](=O)[O-]**

- 1: C1-C2-C5-C6 -66°; C2-C5-C6-O7 78°; C5-C6-O8-N9 174°; C6-O8-N9-C10 178°; N9-C10-N11-O12 -3° | 0.0
- 2: C1-C2-C5-C6 62°; C2-C5-C6-O7 0°; C5-C6-O8-N9 0°; C6-O8-N9-C10 -180°; N9-C10-N11-O12 -179° | 1.1
- 3: C1-C2-C5-C6 -61°; C2-C5-C6-O7 82°; C5-C6-O8-N9 -2°; C6-O8-N9-C10 178°; N9-C10-N11-O12 -177° | 1.4
- 4: C1-C2-C5-C6 64°; C2-C5-C6-O7 -12°; C5-C6-O8-N9 175°; C6-O8-N9-C10 175°; N9-C10-N11-O12 175° | 1.4

**CC(C)(C)CC(=O)O/N=C/[Si](C)(C)C**

- 1: C1-C2-C5-C6 56°; C2-C5-C6-O7 77°; C5-C6-O8-N9 175°; C6-O8-N9-C10 175°; N9-C10-Si11-C12 -1° | 0.0
- 2: C1-C2-C5-C6 55°; C2-C5-C6-O7 76°; C5-C6-O8-N9 174°; C6-O8-N9-C10 172°; N9-C10-Si11-C12 -132° | 0.3
- 3: C1-C2-C5-C6 62°; C2-C5-C6-O7 0°; C5-C6-O8-N9 2°; C6-O8-N9-C10 -177°; N9-C10-Si11-C12 133° | 2.7
- 4: C1-C2-C5-C6 -62°; C2-C5-C6-O7 81°; C5-C6-O8-N9 0°; C6-O8-N9-C10 -179°; N9-C10-Si11-C12 10° | 3.2

**CC(C)(C)CC(=O)O/N=C\c1ccc(N)cc1**

- 1: C1-C2-C5-C6 174°; C2-C5-C6-O7 78°; C5-C6-O8-N9 177°; C6-O8-N9-C10 -178°; N9-C10-C11-C12 2° | 0.0
- 2: C1-C2-C5-C6 -56°; C2-C5-C6-O7 -79°; C5-C6-O8-N9 -178°; C6-O8-N9-C10 179°; N9-C10-C11-C12 -6° | 0.1
- 3: C1-C2-C5-C6 176°; C2-C5-C6-O7 80°; C5-C6-O8-N9 180°; C6-O8-N9-C10 -167°; N9-C10-C11-C12 172° | 0.2
- 4: C1-C2-C5-C6 58°; C2-C5-C6-O7 80°; C5-C6-O8-N9 -5°; C6-O8-N9-C10 176°; N9-C10-C11-C12 0° | 0.2